# Computed proton affinities (isolated molecules, 298.15 K, ±0.02 eV)

## C=CCCCC(Cl)C(=O)OC

ion formed              atom  proton affinity (eV)
C=CCCCC(Cl)C(=[OH+])OC  O     8.655
C=CCCCC(Cl)C(=O)[OH+]C  O     7.743

## C=Cc1ncc(SC)cn1

ion formed           atom  proton affinity (eV)
C=Cc1ncc(SC)c[nH+]1  N     9.568
C=Cc1ncc([SH+]C)cn1  S     8.351

## COC(=O)C[Si](C)(C)c1cc(C#N)c[nH]1

ion formed                             atom  proton affinity (eV)
COC(=O)C[Si](C)(C)c1cc(C#[NH+])c[nH]1  N     9.074
COC(=[OH+])C[Si](C)(C)c1cc(C#N)c[nH]1  O     8.800
C[OH+]C(=O)C[Si](C)(C)c1cc(C#N)c[nH]1  O     8.097